Calculated enthalpies of isomers (isolated molecules, 298.15 K, ±1.2 kJ/mol)

C14H17NO2:

| isomer | enthalpy above the lowest of these (kJ/mol) |
| --- | --- |
| NC(=O)[C@H]1C[C@@H](Cc2ccccc2)CCC1=O | 0.0 |
| NC(=O)[C@H]1C[C@H](Cc2ccccc2)CCC1=O | 1.7 |

C8H8ClN9O2S:

| isomer | enthalpy above the lowest of these (kJ/mol) |
| --- | --- |
| C#C[C@](N)(O)CO[C@H](Cl)c1n[nH]nc1/N=N/c1nnns1 | 0.0 |
| C#C[C@](N)(O)CO[C@@H](Cl)c1n[nH]nc1/N=N/c1nnns1 | 14.3 |
| C#C[C@](N)(O)CO[C@@H](Cl)c1n[nH]nc1/N=N\c1nnns1 | 39.1 |